Reaction enthalpies from bond strengths, calculated (isolated molecules, 298.15 K, bond dissociation enthalpies in kJ/mol, from a machine-learned potential, ±2 kJ/mol):

CS(=O)(=O)OCCBr + OO (hydrogen peroxide) -> CO (methanol) + O=S(=O)(O)OCCBr
Broken: C-S in CS(=O)(=O)OCCBr 328.2, O-O in OO (hydrogen peroxide) 209.5
Formed: C-O in CO (methanol) 384.1, S-O in O=S(=O)(O)OCCBr 389.9
ΔH = 537.7 - 774.0 = -236.3 kJ/mol

CS(=O)(=O)OCCCC#N + OO (hydrogen peroxide) -> N#CO + CS(=O)(=O)OCCCO
Broken: C-C in CS(=O)(=O)OCCCC#N 511.0, O-O in OO (hydrogen peroxide) 209.5
Formed: C-O in N#CO 491.9, C-O in CS(=O)(=O)OCCCO 407.3
ΔH = 720.5 - 899.2 = -178.7 kJ/mol